Deprotonation enthalpies of C=Cc1cc(N)oc1NC(C)=O, calculated (isolated molecules, 298.15 K, ±2 kJ/mol)

| ion formed | atom | deprotonation enthalpy (kJ/mol) |
| --- | --- | --- |
| C=Cc1cc(N)oc1[N-]C(C)=O | N | 1443 |
| C=Cc1cc([NH-])oc1NC(C)=O | N | 1472 |
| C=Cc1cc(N)oc1NC([CH2-])=O | C | 1541 |